**Reaction enthalpies from bond strengths (computed, gas phase, 298.15 K, bond dissociation enthalpies in kJ/mol, ±2 kJ/mol)**

COc1csc(F)n1 + ClCl → Fc1nc(OCCl)cs1 + Cl
Broken: C-H in COc1csc(F)n1 411.5, Cl-Cl in ClCl 242.0
Formed: C-Cl in Fc1nc(OCCl)cs1 347.7, H-Cl in Cl 431.1
ΔH = 653.5 - 778.8 = -125.3 kJ/mol

CB(C)CS(C)(=O)=O + OO → CB(C)CO + CS(=O)(=O)O
Broken: C-S in CB(C)CS(C)(=O)=O 284.4, O-O in OO 209.5
Formed: C-O in CB(C)CO 357.8, S-O in CS(=O)(=O)O 378.3
ΔH = 493.9 - 736.1 = -242.2 kJ/mol

C=CC(=C)C + O → C=CO + C=CC
Broken: C-C in C=CC(=C)C 473.1, O-H in O 496.4
Formed: C-O in C=CO 458.8, C-H in C=CC 450.4
ΔH = 969.5 - 909.2 = 60.3 kJ/mol

C[Si](C)(C)C1CCO1 + ClCl → Cl + C[Si](C)(C)C1(Cl)CCO1
Broken: H-C in C[Si](C)(C)C1CCO1 367.2, Cl-Cl in ClCl 242.0
Formed: H-Cl in Cl 431.1, C-Cl in C[Si](C)(C)C1(Cl)CCO1 333.0
ΔH = 609.2 - 764.1 = -154.9 kJ/mol

CNC(=O)C(N)N + [H][H] → N + CNC(=O)CN
Broken: N-C in CNC(=O)C(N)N 312.0, H-H in [H][H] 435.4
Formed: N-H in N 448.6, C-H in CNC(=O)CN 348.9
ΔH = 747.4 - 797.5 = -50.1 kJ/mol

COCCSCC1CO1 + [H][H] → CCOC + SCC1CO1
Broken: C-S in COCCSCC1CO1 311.5, H-H in [H][H] 435.4
Formed: C-H in CCOC 428.9, S-H in SCC1CO1 367.3
ΔH = 746.9 - 796.2 = -49.3 kJ/mol